# Calculated conformers (isolated molecules, atoms numbered as in the SMILES, hydrogens last, from a machine-learned potential, ±0.4 kJ/mol)

## CC[C@@H]1N[C@H](S(N)(=O)=O)[C@@H](NC(=O)c2ncc[nH]2)CO1

conformer: shape, relative energy (kJ/mol)
1: C1-C2-C3-N4 59°; N4-C5-S6-N7 64°; C5-S6-N7-H29 -96°; C5-C10-N11-C12 51°; C10-N11-C12-O13 8°; C2 on C3 equatorial; S6 on C5 equatorial; N11 on C10 equatorial, 0.0
2: C1-C2-C3-N4 -64°; N4-C5-S6-N7 -70°; C5-S6-N7-H29 92°; C5-C10-N11-C12 53°; C10-N11-C12-O13 8°; C2 on C3 equatorial; S6 on C5 equatorial; N11 on C10 equatorial, 6.7
3: C1-C2-C3-N4 -177°; N4-C5-S6-N7 -46°; C5-S6-N7-H29 -126°; C5-C10-N11-C12 53°; C10-N11-C12-O13 9°; C2 on C3 equatorial; S6 on C5 equatorial; N11 on C10 equatorial, 6.8
4: C1-C2-C3-N4 -65°; N4-C5-S6-N7 -60°; C5-S6-N7-H29 -111°; C5-C10-N11-C12 -168°; C10-N11-C12-O13 -7°; C2 on C3 equatorial; S6 on C5 equatorial; N11 on C10 equatorial; hydrogen bond N11-H···O8 2.20 Å, 7.3
5: C1-C2-C3-N4 63°; N4-C5-S6-N7 42°; C5-S6-N7-H29 -110°; C5-C10-N11-C12 57°; C10-N11-C12-O13 6°; C2 on C3 equatorial; S6 on C5 equatorial; N11 on C10 equatorial, 11.9

## CC[C@@H]1N[C@@]2(OC(F)(F)F)[C@H](F)[C@@H](N)SC[C@H]2[C@@]1(C(C)=O)P(C)C

1: C1-C2-C3-N4 -62°; N4-C5-O6-C7 65°; C5-O6-C7-F8 -157°; C11-C13-N14-H34 -66°; C17-C18-C19-C20 22°, 0.0
2: C1-C2-C3-N4 -63°; N4-C5-O6-C7 162°; C5-O6-C7-F8 -76°; C11-C13-N14-H34 60°; C17-C18-C19-C20 32°; N4 on C5 axial; O6 on C5 equatorial; F12 on C11 axial; N14 on C13 axial; C18 on C17 equatorial; hydrogen bond N14-H···N4 2.26 Å, 7.5
3: C1-C2-C3-N4 -54°; N4-C5-O6-C7 -30°; C5-O6-C7-F8 -169°; C11-C13-N14-H34 72°; C17-C18-C19-C20 16°, 10.0
4: C1-C2-C3-N4 -63°; N4-C5-O6-C7 -33°; C5-O6-C7-F8 -47°; C11-C13-N14-H34 73°; C17-C18-C19-C20 21°, 11.4
5: C1-C2-C3-N4 -53°; N4-C5-O6-C7 -27°; C5-O6-C7-F8 -171°; C11-C13-N14-H34 -67°; C17-C18-C19-C20 -168°, 13.7

## CC[C@@H]1N[C@@]2(OC(F)(F)F)[C@H](F)[C@@H](N)SC[C@H]2[C@]1(C(C)=O)P(C)C

1: C1-C2-C3-N4 -152°; N4-C5-O6-C7 62°; C5-O6-C7-F8 -38°; C11-C13-N14-H34 -166°; C17-C18-C19-C20 133°, 0.0
2: C1-C2-C3-N4 -62°; N4-C5-O6-C7 172°; C5-O6-C7-F8 38°; C11-C13-N14-H34 178°; C17-C18-C19-C20 -49°; N4 on C5 axial; O6 on C5 equatorial; F12 on C11 axial; N14 on C13 axial; C18 on C17 equatorial; hydrogen bond N14-H···N4 2.24 Å, 1.8
3: C1-C2-C3-N4 -65°; N4-C5-O6-C7 63°; C5-O6-C7-F8 -40°; C11-C13-N14-H34 176°; C17-C18-C19-C20 179°, 8.3
4: C1-C2-C3-N4 -164°; N4-C5-O6-C7 168°; C5-O6-C7-F8 163°; C11-C13-N14-H34 -178°; C17-C18-C19-C20 141°; N4 on C5 axial; O6 on C5 equatorial; F12 on C11 axial; N14 on C13 axial; C18 on C17 equatorial; hydrogen bond N14-H···N4 2.26 Å, 9.8
5: C1-C2-C3-N4 -64°; N4-C5-O6-C7 57°; C5-O6-C7-F8 -150°; C11-C13-N14-H34 -167°; C17-C18-C19-C20 -52°, 9.8

## CC[C@@H]1N[C@@H]2CC[C@@](S)(C#N)CC[C@@H]2CO1

1: C1-C2-C3-N4 -179°; C7-C8-S9-H29 164°; C2 on C3 equatorial; C6 on C5 equatorial; C13 on C14 axial, 0.0
2: C1-C2-C3-N4 -66°; C7-C8-S9-H29 164°; C2 on C3 equatorial; C6 on C5 equatorial; C13 on C14 axial, 1.1
3: C1-C2-C3-N4 60°; C7-C8-S9-H29 57°; C2 on C3 equatorial; C6 on C5 equatorial; C13 on C14 axial, 2.8
4: C1-C2-C3-N4 -62°; C7-C8-S9-H29 -65°; C2 on C3 equatorial; C6 on C5 equatorial; C13 on C14 axial, 3.6
5: C1-C2-C3-N4 62°; C7-C8-S9-H29 -65°; C2 on C3 equatorial; C6 on C5 equatorial; C13 on C14 axial, 3.7

## CC[C@@H]1N[C@@H]2CC[C@@](S)(C#N)CC[C@H]2CO1

1: C1-C2-C3-N4 -177°; C7-C8-S9-H29 -174°; C2 on C3 equatorial; C6 on C5 equatorial; C13 on C14 equatorial, 0.0
2: C1-C2-C3-N4 -65°; C7-C8-S9-H29 -174°; C2 on C3 equatorial; C6 on C5 equatorial; C13 on C14 equatorial, 0.7
3: C1-C2-C3-N4 -177°; C7-C8-S9-H29 59°; C2 on C3 equatorial; C6 on C5 equatorial; C13 on C14 equatorial, 0.7
4: C1-C2-C3-N4 -65°; C7-C8-S9-H29 59°; C2 on C3 equatorial; C6 on C5 equatorial; C13 on C14 equatorial, 1.4
5: C1-C2-C3-N4 59°; C7-C8-S9-H29 59°; C2 on C3 equatorial; C6 on C5 equatorial; C13 on C14 equatorial, 3.0

## CC[C@@H]1N[C@H]2CC[C@@](S)(C#N)CC[C@@H]2CO1

1: C1-C2-C3-N4 -178°; C7-C8-S9-H29 171°; C2 on C3 axial; C6 on C5 equatorial; C13 on C14 equatorial, 0.0
2: C1-C2-C3-N4 -60°; C7-C8-S9-H29 171°; C2 on C3 axial; C6 on C5 equatorial; C13 on C14 equatorial, 0.5
3: C1-C2-C3-N4 -60°; C7-C8-S9-H29 49°; C2 on C3 axial; C6 on C5 equatorial; C13 on C14 equatorial, 1.7
4: C1-C2-C3-N4 -175°; C7-C8-S9-H29 171°, 5.6
5: C1-C2-C3-N4 -178°; C7-C8-S9-H29 -65°; C2 on C3 axial; C6 on C5 equatorial; C13 on C14 equatorial, 6.6